**Electron affinities of radicals, computed (gas phase, 298.15 K, machine-learned potential, ±0.5 kcal/mol)**

radical: anion | electron affinity (kcal/mol)
O=C(O)[CH]C(=O)OC1CC1: O=C(O)[CH-]C(=O)OC1CC1 | 72.2
O=C(O)[CH]C(=O)OC(F)F: O=C(O)[CH-]C(=O)OC(F)F | 85.8
[O]C(=O)CC(=O)OC1CC1: O=C([O-])CC(=O)OC1CC1 | 89.4
[O]C(=O)CC(=O)OC(F)F: O=C([O-])CC(=O)OC(F)F | 96.5